Electron affinities of radicals (computed, gas phase, 298.15 K, from a machine-learned potential, ±0.5 kcal/mol)

radical,anion,electron affinity (kcal/mol)
[CH2]C(=O)NCC(C)C=C,C=CC(C)CNC([CH2-])=O,36.9
CC(=O)OC1CO[C](C(=O)N=[N+]=[N-])C1,CC(=O)OC1CO[C-](C(=O)N=[N+]=[N-])C1,40.1
[CH2]C(=O)OC1COC(C(=O)N=[N+]=[N-])C1,[CH2-]C(=O)OC1COC(C(=O)N=[N+]=[N-])C1,48.8
C#C[CH]S(=O)(=O)NCOC,C#C[CH-]S(=O)(=O)NCOC,57.0
[S]c1ccc(C2CC2)nc1,[S-]c1ccc(C2CC2)nc1,57.4
C=CC(C)C[N]C(C)=O,C=CC(C)C[N-]C(C)=O,63.2
C#CCS(=O)(=O)[N]COC,C#CCS(=O)(=O)[N-]COC,79.5
[C]#CCS(=O)(=O)NCOC,[C-]#CCS(=O)(=O)NCOC,87.9